Torsional energies (calculated, isolated molecules, the rest relaxed at each angle, atoms numbered as in the SMILES, hydrogens last, from a machine-learned potential, ±0.1 kcal/mol):

CN(C)CC(=O)F

N2-C4-C5-O6 angle (degrees): torsional energy (kcal/mol)
- -120: 1.3
- -60: 2.3
- 0: 0.0
- 60: 2.3
- 120: 1.3
- 180: 1.9

C[C@@H](C#N)c1ccc([N+](=O)[O-])cc1

C1-C2-C5-C6 angle (degrees): torsional energy (kcal/mol)
- -120: 0.3
- -60: 0.6
- 0: 1.4
- 60: 0.3
- 120: 0.7
- 180: 1.4